# Electron affinities of radicals (computed, isolated molecules, 298.15 K, ±0.5 kcal/mol)

radical	anion	electron affinity (kcal/mol)
[O]c1cc([N+](=O)[O-])n[nH]1	O=[N+]([O-])c1cc([O-])[nH]n1	71.7
O=[N+]([O-])C1=N[N]C(O)=C1	O=[N+]([O-])c1cc(O)[n-]n1	85.2